# Calculated deprotonation enthalpies (gas phase, 298.15 K, from a machine-learned potential, ±0.03 eV)

## CC(=O)Oc1cc(S)cc(C(C)(C)C)n1

ion formed: atom, deprotonation enthalpy (eV)
CC(=O)Oc1cc([S-])cc(C(C)(C)C)n1: S, 14.114
[CH2-]C(=O)Oc1cc(S)cc(C(C)(C)C)n1: C, 15.425

## CC(=O)c1cc(Br)nc(S(C)(=O)=O)c1

[CH2-]C(=O)c1cc(Br)nc(S(C)(=O)=O)c1: C, 14.860
[CH2-]S(=O)(=O)c1cc(C(C)=O)cc(Br)n1: C, 15.345

## CC(=O)c1cc(C(=O)O)cc(CN)n1

CC(=O)c1cc(C(=O)[O-])cc(CN)n1: O, 14.284
[CH2-]C(=O)c1cc(C(=O)O)cc(CN)n1: C, 15.413
CC(=O)c1cc(C(=O)O)cc(C[NH-])n1: N, 16.358

## CC(=O)c1cc(C(C)(C)C)cc(C(N)=O)n1

[CH2-]C(=O)c1cc(C(C)(C)C)cc(C(N)=O)n1: C, 15.435
CC(=O)c1cc(C(C)(C)C)cc(C([NH-])=O)n1: N, 15.444

## CC(=O)c1cc(C(C)C)cc(C(C)(C)C)n1

[CH2-]C(=O)c1cc(C(C)C)cc(C(C)(C)C)n1: C, 15.737

## CC(=O)c1cc(C)nc(CO)c1

[CH2-]C(=O)c1cc(C)nc(CO)c1: C, 15.303
CC(=O)c1cc(C)nc(C[O-])c1: O, 15.793